**Conformers of CC(=O)NCC(=O)N(C(=O)O)c1cnnc(NO)n1, calculated (gas phase, atoms numbered as in the SMILES, hydrogens last, machine-learned potential, ±0.4 kJ/mol)**

conformer	shape	relative energy (kJ/mol)
1	C1-C2-N4-C5 -176°; C2-N4-C5-C6 56°; N4-C5-C6-O7 -153°; C5-C6-N8-C9 52°; C6-N8-C9-O10 -3°; hydrogen bond O11-H···N19 1.62 Å	0.00
2	C1-C2-N4-C5 -180°; C2-N4-C5-C6 -57°; N4-C5-C6-O7 152°; C5-C6-N8-C9 -52°; C6-N8-C9-O10 4°; hydrogen bond O11-H···N19 1.62 Å	0.02
3	C1-C2-N4-C5 -176°; C2-N4-C5-C6 56°; N4-C5-C6-O7 36°; C5-C6-N8-C9 -50°; C6-N8-C9-O10 3°; hydrogen bond O11-H···N19 1.63 Å	5.39
4	C1-C2-N4-C5 170°; C2-N4-C5-C6 -105°; N4-C5-C6-O7 -20°; C5-C6-N8-C9 121°; C6-N8-C9-O10 163°; hydrogen bond O18-H···O3 1.83 Å	6.53
5	C1-C2-N4-C5 11°; C2-N4-C5-C6 71°; N4-C5-C6-O7 -153°; C5-C6-N8-C9 50°; C6-N8-C9-O10 5°; hydrogen bond O11-H···N19 1.64 Å	26.15